Calculated electron affinities of radicals (isolated molecules, 298.15 K, ±0.5 kcal/mol)

radical: anion; electron affinity (kcal/mol)
[CH2]C(=O)NC[SiH2]COC: [CH2-]C(=O)NC[SiH2]COC; 41.1
CP(C)C[SiH2]C[O]: CP(C)C[SiH2]C[O-]; 45.3
COc1ccc(C[SiH2][CH]C#N)cc1: COc1ccc(C[SiH2][CH-]C#N)cc1; 54.4
CO[SiH2][CH]C#N: CO[SiH2][CH-]C#N; 56.7
COc1ccc([SiH2][CH]C=O)cc1: COc1ccc([SiH2][CH-]C=O)cc1; 58.6
CO[SiH2][CH]C(=O)O: CO[SiH2][CH-]C(=O)O; 59.4
COC[SiH2]C[N]C(C)=O: COC[SiH2]C[N-]C(C)=O; 61.7
COC[SiH2]C([NH])=O: COC[SiH2]C([NH-])=O; 65.8